Computed isomers of C15H23N3S2 (isolated molecules, 298.15 K, ±0.3 kcal/mol)

isomer: relative enthalpy (kcal/mol)
C1CSC[C@H](CN[C@H]2c3nsnc3C[C@H]3CCC[C@H]32)C1: 0.4
C1CSC[C@H](CN[C@H]2c3nsnc3C[C@@H]3CCC[C@@H]32)C1: 0.4
C1CSC[C@H](CN[C@H]2c3nsnc3C[C@H]3CCC[C@@H]32)C1: 0.0
C1CSC[C@H](CN[C@H]2c3nsnc3C[C@@H]3CCC[C@H]32)C1: 0.0